# Bonds broken and formed, computed (isolated molecules, 298.15 K, bond dissociation enthalpies in kJ/mol, machine-learned potential, ±2 kJ/mol)

C=CCC#CNC(C)=O + Cl -> C=CCl + CC#CNC(C)=O: ΔH 27 kJ/mol
  broken: C-C in C=CCC#CNC(C)=O 367, Cl-H in Cl 431
  formed: C-Cl in C=CCl 396, C-H in CC#CNC(C)=O 375